Geometry, calculated (gas phase, Å, at the energy minimum):

**C=CO[C@H](C=C)Cc1ccccc1, C12H14O**

Rotational constants (GHz): 1.762, 0.428, 0.407

27
C12H14O
C 0.76 1.14 1.75
O -2.13 -0.96 1.40
H -1.77 -1.06 -1.03
C 0.75 -0.80 -1.94
H -0.43 2.31 -1.39
H -2.97 -1.98 2.90
C 1.89 -0.49 -2.67
C -0.91 -1.79 3.32
H 1.57 0.48 1.47
H 2.53 -1.28 -3.03
H 0.51 -1.84 -1.74
H 1.59 2.88 -2.69
H 0.06 -1.40 3.05
H 1.03 2.08 2.21
C 1.36 1.85 -2.48
C 0.22 1.53 -1.75
H -2.04 0.64 -0.68
H -1.00 -2.35 4.23
H 3.09 1.09 -3.51
C 2.20 0.84 -2.94
C -0.94 -0.43 0.82
H -0.15 -1.18 0.86
C -2.01 -1.60 2.59
H -1.31 1.49 1.81
C -1.30 -0.16 -0.65
C -0.51 0.82 1.53
C -0.10 0.20 -1.47

**CCc1noc(C(C)C)n1, C7H12N2O**

Rotational constants (GHz): 2.687, 0.801, 0.691

22
C7H12N2O
H 0.10 -2.91 -1.38
C 0.33 1.51 1.40
H -1.46 -2.66 -3.29
C 0.18 -2.05 -2.04
C 1.02 0.94 2.64
H 0.88 1.61 3.48
C 0.57 0.61 0.24
H -1.33 2.37 2.46
H 0.58 -0.03 2.89
H 0.97 -2.26 -2.76
H -1.64 2.13 0.74
C 0.61 -0.88 -1.22
C -1.16 1.70 1.62
N 1.70 -0.22 -1.46
O 1.69 0.79 -0.48
N -0.14 -0.40 -0.16
C -1.15 -1.79 -2.73
H 2.09 0.81 2.47
H -1.92 -1.55 -2.00
H 0.79 2.47 1.15
H -1.64 0.75 1.83
H -1.07 -0.95 -3.42

**COC(=O)CC(=O)N(C)C, C6H11NO3**

Rotational constants (GHz): 2.790, 0.753, 0.670

21
C6H11NO3
H 2.23 1.67 1.14
H -0.40 0.84 3.44
N 0.35 0.88 1.51
H -0.59 1.48 -0.97
O -1.84 0.37 1.73
H 0.99 -0.23 3.18
H 1.36 1.18 -0.31
H 1.23 1.52 3.28
O 0.19 -1.43 -0.66
C 0.55 0.74 2.94
C -0.88 0.60 1.01
H -1.07 -1.85 -4.08
H 2.07 -0.05 0.73
C 1.57 0.92 0.72
H -2.13 0.70 -0.68
C -0.59 -1.90 -3.11
O -1.03 -0.74 -2.41
H 0.49 -1.89 -3.22
H -0.88 -2.80 -2.58
C -1.07 0.62 -0.49
C -0.55 -0.63 -1.16

**O=C(Nc1ccc2ccsc2n1)N[C@H]1NCNc2ncnnc21, C13H12N8OS**

Rotational constants (GHz): 0.670, 0.099, 0.087

35
C13H12N8OS
H -1.05 4.63 2.76
H 0.11 4.53 5.41
C -0.04 -1.67 -3.09
C 0.54 -2.96 -3.15
N 0.56 -3.62 -4.30
C -0.87 2.89 1.54
N -0.59 -1.12 -4.14
C -0.67 3.62 2.69
C -0.05 -0.95 -1.76
N 1.05 -3.53 -2.04
H -1.53 0.21 -2.60
N -1.16 -0.04 -1.70
S 1.28 1.12 4.97
N -0.57 -1.77 -5.32
C -1.22 1.00 -0.79
H -1.01 -2.41 -0.71
N 0.28 0.99 2.47
C -0.38 1.58 1.48
C 0.01 3.03 3.76
H 1.44 -4.45 -2.13
H 0.86 -3.61 0.03
H -1.40 3.30 0.69
H 0.91 -0.43 -1.63
O -1.86 2.01 -1.01
C 0.01 -2.96 -5.32
H 1.91 -2.31 -0.55
H 1.41 2.74 6.80
C 0.98 -2.86 -0.74
C 0.36 3.54 5.06
N -0.51 0.75 0.36
C 1.03 2.62 5.80
C 0.45 1.72 3.57
H 0.02 -3.46 -6.28
N -0.12 -1.93 -0.66
H -0.18 -0.20 0.51

**O=[N+]([O-])[C@H]1C[C@H](F)CC[C@@H]2CCC[C@]21O, C10H16FNO3**

Rotational constants (GHz): 0.747, 0.659, 0.481

31
C10H16FNO3
H 0.16 2.69 1.08
C 0.96 -1.95 1.23
C 0.52 0.95 -0.15
O -1.41 0.23 1.19
C 1.57 0.51 0.87
H 0.14 -3.10 -0.35
C 0.13 2.43 0.02
C -0.83 0.23 -0.11
H 0.93 0.80 -1.15
O 0.93 -1.53 -2.11
H -2.77 0.93 -0.76
C -0.85 -1.23 -0.60
C 2.01 -0.95 0.80
H 2.34 -1.20 -0.21
O -1.04 -1.16 -2.93
H -1.53 0.98 -2.00
H 1.20 0.73 1.87
H 1.44 -2.89 1.48
H -0.81 -0.20 1.81
F 0.41 -1.50 2.45
H 2.45 1.14 0.73
H 0.84 3.08 -0.50
H 2.87 -1.07 1.47
C -0.19 -2.29 0.29
H -1.89 -1.50 -0.75
C -1.31 2.56 -0.53
H -0.97 -2.71 0.93
C -1.72 1.15 -0.95
H -1.36 3.25 -1.37
N -0.27 -1.32 -1.99
H -1.97 2.94 0.25

**O=[N+]([O-])[C@H]1C[C@H](F)CC[C@@H]2CCC[C@@]21O, C10H16FNO3**

Rotational constants (GHz): 0.707, 0.649, 0.425

31
C10H16FNO3
F 2.48 1.55 1.36
H -2.23 1.53 -1.98
N 0.12 -1.62 2.10
C 1.93 -0.66 0.77
C -1.97 1.05 -1.04
C 0.45 -0.54 1.10
H -2.21 -1.88 0.59
C -0.51 -0.69 -0.09
H 2.07 -1.43 0.01
H -2.11 -0.27 1.31
C -2.79 -0.20 -0.73
H -2.81 -0.86 -1.60
H 0.31 2.12 0.20
H 0.26 2.46 -1.50
H 0.24 0.38 1.64
O 0.21 -2.78 1.71
C 1.95 1.28 -0.92
H 2.54 2.17 -1.14
O -0.13 -1.79 -0.90
O -0.22 -1.28 3.22
C 2.56 0.63 0.30
C -0.52 0.55 -1.04
C -1.97 -0.84 0.39
H 2.08 0.60 -1.77
H -0.30 0.13 -2.02
H -0.09 -2.56 -0.33
C 0.48 1.67 -0.78
H 3.62 0.46 0.13
H -3.81 0.01 -0.43
H -2.11 1.78 -0.24
H 2.47 -0.98 1.67